Deprotonation enthalpies (calculated, isolated molecules, 298.15 K, ±0.02 eV)

**CC(=O)c1cocc1[N+](=O)[O-]**

| ion formed | atom | deprotonation enthalpy (eV) |
| --- | --- | --- |
| [CH2-]C(=O)c1cocc1[N+](=O)[O-] | C | 15.409 |

**C=C(C=Cc1cccs1)CO**

| ion formed | atom | deprotonation enthalpy (eV) |
| --- | --- | --- |
| C=C(C=Cc1cccs1)C[O-] | O | 15.973 |

**COc1ccc(C(O)C(=O)CCC(=O)O)cc1**

| ion formed | atom | deprotonation enthalpy (eV) |
| --- | --- | --- |
| COc1ccc(C(O)C(=O)CCC(=O)[O-])cc1 | O | 14.235 |
| COc1ccc([C-](O)C(=O)CCC(=O)O)cc1 | C | 14.348 |
| COc1ccc(C(O)C(=O)C[CH-]C(=O)O)cc1 | C | 15.148 |
| COc1ccc(C(O)C(=O)[CH-]CC(=O)O)cc1 | C | 15.162 |
| COc1ccc(C([O-])C(=O)CCC(=O)O)cc1 | O | 15.323 |

**CC(O)=CC(C)(C)C**

| ion formed | atom | deprotonation enthalpy (eV) |
| --- | --- | --- |
| CC([O-])=CC(C)(C)C | O | 15.257 |